**Bond dissociation enthalpies, computed (isolated molecules, 298.15 K, ±0.5 kcal/mol)**

O=[N+]([O-])c1ccc(-c2cncs2)cc1:

bond	radicals formed	bond dissociation enthalpy (kcal/mol)
C-C	O=[N+]([O-])c1cc[c]cc1 + [c]1cncs1	123.9
C-H	O=[N+]([O-])c1[c]cc(-c2cncs2)cc1 + hydrogen atom ([H])	115.7
C-H	O=[N+]([O-])c1ccc(-c2[c]ncs2)cc1 + hydrogen atom ([H])	113.6
C-H	O=[N+]([O-])c1c[c]c(-c2cncs2)cc1 + hydrogen atom ([H])	113.2
C-H	O=[N+]([O-])c1ccc(-c2cn[c]s2)cc1 + hydrogen atom ([H])	111.4
C-N	O=[N+][O-] + [c]1ccc(-c2cncs2)cc1	73.3

OB(O)c1cncs1:

bond	radicals formed	bond dissociation enthalpy (kcal/mol)
B-O	hydroxyl radical ([OH]) + O[B]c1cncs1	147.5
C-B	O[B]O + [c]1cncs1	127.1
O-H	[O]B(O)c1cncs1 + hydrogen atom ([H])	116.2
C-H	OB(O)c1[c]ncs1 + hydrogen atom ([H])	112.6
C-H	OB(O)c1cn[c]s1 + hydrogen atom ([H])	111.8

OCCc1cncs1:

bond	radicals formed	bond dissociation enthalpy (kcal/mol)
C-H	OCCc1[c]ncs1 + hydrogen atom ([H])	114.6
C-H	OCCc1cn[c]s1 + hydrogen atom ([H])	111.2
C-C	[CH2]CO + [c]1cncs1	110.1
O-H	[O]CCc1cncs1 + hydrogen atom ([H])	105.8
C-O	hydroxyl radical ([OH]) + [CH2]Cc1cncs1	95.3
C-H	O[CH]Cc1cncs1 + hydrogen atom ([H])	95.3
C-H	OC[CH]c1cncs1 + hydrogen atom ([H])	88.4
C-C	[CH2]O + [CH2]c1cncs1	73.9

OCc1cncs1:

bond	radicals formed	bond dissociation enthalpy (kcal/mol)
C-H	OCc1[c]ncs1 + hydrogen atom ([H])	114.4
C-H	OCc1cn[c]s1 + hydrogen atom ([H])	111.3
O-H	[O]Cc1cncs1 + hydrogen atom ([H])	106.5
C-C	[CH2]O + [c]1cncs1	105.1
C-H	O[CH]c1cncs1 + hydrogen atom ([H])	83.7
C-O	hydroxyl radical ([OH]) + [CH2]c1cncs1	79.7